## Geometry, computed (isolated molecules, Å, at the energy minimum)

### CC(=O)O[C@H]1CC[C@@H](OC(F)(F)F)CC1, C9H13F3O3

28
CC(=O)O[C@H]1CC[C@@H](OC(F)(F)F)CC1 C9H13F3O3
H -0.0021 -2.9367 1.0127
H 0.4701 4.3137 -1.4363
C -0.2918 4.4180 -0.6664
C -0.2656 3.2165 0.2306
F 0.3709 -4.4757 -0.8221
H -0.9073 -0.2430 -1.4975
H -1.8599 -1.3819 1.1781
C -1.3647 -1.4788 0.2087
C -0.5173 0.8647 0.2836
H 0.4992 -0.8698 2.1954
C 1.2224 -3.4504 -0.9750
O -0.5233 2.0941 -0.4668
F 2.2013 -3.6424 -0.0777
O 0.6283 -2.2660 -0.8471
F 1.7493 -3.5327 -2.1840
O -0.0486 3.2350 1.4155
H -0.9730 1.0596 1.2565
H 1.4758 1.0926 1.0499
H -1.9233 -2.2114 -0.3723
C 0.9043 0.3670 0.4738
C -1.3444 -0.1300 -0.5043
H 1.9156 -1.3677 1.2828
H -1.2567 4.4837 -1.1643
H -0.1097 5.3102 -0.0788
H -2.3588 0.2469 -0.6302
C 0.9015 -0.9835 1.1854
C 0.0384 -2.0000 0.4585
H 1.3693 0.2680 -0.5088

Rotational constants (GHz): 1.507, 0.246, 0.245

### CC(=O)O[C@H]1CC[C@H](OC(F)(F)F)CC1, C9H13F3O3

28
CC(=O)O[C@H]1CC[C@H](OC(F)(F)F)CC1 C9H13F3O3
C -0.9526 0.4794 -0.9878
H 0.1286 -0.5092 -2.5660
F 0.6945 1.1573 -4.2151
F 2.4765 0.2762 -3.4128
C 1.2101 -0.7676 -0.7138
H 2.0384 -0.6541 1.2770
H -2.5783 -2.3502 2.0618
C -1.4070 -0.6740 2.6439
H 2.0692 0.8673 0.3945
C 1.4716 -0.0240 0.5923
H -1.5367 -0.4207 -0.7865
O -0.5048 -0.7947 1.6518
O 1.0473 1.2693 -2.0210
C -2.0461 -1.9979 2.9433
H 2.1479 -1.0206 -1.2054
H -2.7348 -1.8886 3.7729
O -1.6561 0.3632 3.2022
H -1.6274 1.4774 0.8108
H 0.3880 0.9906 2.1641
F 2.2388 2.4199 -3.4002
C 0.3396 0.0476 -1.6540
C -0.6905 1.2280 0.3158
C 1.5989 1.2753 -3.2321
H 0.6843 -1.7012 -0.5057
H -0.1754 2.1663 0.1029
H -1.5272 1.0987 -1.6754
H -1.2803 -2.7325 3.1814
C 0.1836 0.4190 1.2609

Rotational constants (GHz): 1.706, 0.255, 0.252

### OC[C@@H](CC1CCC1)c1ccccc1, C13H18O

32
OC[C@@H](CC1CCC1)c1ccccc1 C13H18O
H 1.0544 1.3924 1.6531
H -1.7026 -1.3308 -0.8050
H -2.6268 2.4187 -0.2284
H -1.5436 -0.1393 1.2203
C -2.2202 1.6123 -0.8369
C 1.2137 -0.7649 1.4948
H 1.7475 -1.7304 3.4774
H 1.3782 -2.5010 -3.5335
C 0.4080 0.5223 1.8009
C -0.2297 -2.0463 -2.1826
H 0.5462 0.8993 4.0370
H -0.4286 -0.4978 3.5343
C 1.5175 -0.5017 -2.7618
H 0.5376 -1.5957 1.2875
C 0.9410 0.4538 -1.9293
C -0.8420 1.2177 -0.3119
C 1.6639 -0.7718 2.9709
O -2.1817 2.1060 -2.1624
H -1.7651 1.4350 -2.7102
C -0.2177 0.1728 -1.2075
H -1.4653 1.5423 1.7134
H 1.3976 1.4305 -1.8323
H 2.4194 -0.2649 -3.3087
H -0.2121 2.1109 -0.3561
H -0.6917 -3.0190 -2.2788
C 0.9340 -1.7560 -2.8888
H -2.9024 0.7579 -0.7588
H 1.9728 -0.7281 0.7166
C 0.4410 0.1147 3.2903
C -0.9359 0.7685 1.1479
H 2.5926 -0.2179 3.1008
C -0.7999 -1.0893 -1.3523

Rotational constants (GHz): 0.861, 0.533, 0.382